A relaxed molecule: computed positions (Å); atoms in no particular order

| atom | x (Å) | y (Å) | z (Å) |
| --- | --- | --- | --- |
| C1 | 0.851 | -0.283 | -1.062 |
| H2 | -2.959 | -1.265 | 0.862 |
| H3 | 1.047 | -0.795 | 2.369 |
| C4 | 0.968 | 0.890 | -2.024 |
| S5 | -0.383 | 2.100 | -1.917 |
| H6 | 0.924 | 0.539 | -3.055 |
| H7 | -3.075 | 0.358 | 1.587 |
| H8 | -2.088 | 0.110 | 0.121 |
| C9 | 1.026 | 0.104 | 0.398 |
| H10 | 0.328 | 0.896 | 0.671 |
| H11 | 2.035 | 0.494 | 0.563 |
| H12 | 1.916 | 1.412 | -1.902 |
| H13 | 1.412 | -1.924 | 1.052 |
| H14 | 1.615 | -1.020 | -1.330 |
| O15 | -0.520 | -1.569 | 1.292 |
| H16 | -0.016 | 2.672 | -0.767 |
| O17 | -1.344 | -0.558 | 1.942 |
| C18 | 0.804 | -1.064 | 1.339 |
| H19 | -0.118 | -0.765 | -1.199 |
| C20 | -2.425 | -0.336 | 1.058 |

SMILES: COOCCCCS